# Heats of reaction (calculated, gas phase, 298.15 K, ±0.9 kcal/mol)

reaction: type; reaction enthalpy (kcal/mol); ΔG (kcal/mol)
CC(=O)Nc1cccc(NCS(C)(=O)=O)c1 + ClCl (chlorine) → CS(=O)(=O)CNc1cccc(NC(=O)CCl)c1 + Cl (hydrogen chloride): chlorination of a saturated carbon; -28.6; -27.1
CC(=O)Nc1cccc(NCc2ccccc2)c1 + C (methane) → CNc1cccc(NC(C)=O)c1 + Cc1ccccc1 (toluene): exchange of groups with methane; 4.1; 0.1
CC(=O)OCNc1cccc(Br)c1 + Cl (hydrogen chloride) → CC(=O)OCNc1cccc(Cl)c1 + Br (hydrogen bromide): exchange of bromine for chlorine; 0.9; 0.8
CC(=O)OCNc1cccc(C(C)(C)C)c1 + ClCl (chlorine) → CC(=O)OCNc1cccc(C(C)(C)CCl)c1 + Cl (hydrogen chloride): chlorination of a saturated carbon; -28.6; -27.8